Calculated positions (nm), displacements from the relaxed shape (nm), forces (kJ/mol/nm, ±9) and work on the way back, half of force times distance (kJ/mol), a distorted molecule. Atoms in the order of the SMILES, hydrogens last

## CSC=C=Cc1ccc(N)cc1

atom	x (nm)	y (nm)	z (nm)	dx (nm)	dy (nm)	dz (nm)	Fx (kJ/mol/nm)	Fy (kJ/mol/nm)	Fz (kJ/mol/nm)	work (kJ/mol)
C1	-0.2034	-0.3039	-0.1033	-0.0003	0.0002	0.0039	-1055	15	-2588	4.9
S2	-0.1536	-0.4029	0.0300	0.0175	-0.0016	-0.0102	-293	-296	2031	12.7
C3	-0.1373	-0.2831	0.1610	0.0010	-0.0106	0.0055	183	3509	-774	20.6
C4	-0.1385	-0.1466	0.1439	0.0034	-0.0022	0.0144	1424	-1102	-1870	9.8
C5	-0.1276	-0.0226	0.0855	0.0154	-0.0062	-0.0140	-6662	-2686	3901	70.3
C6	-0.0321	0.0666	0.0484	-0.0040	0.0068	-0.0005	5576	-8843	-127	41.2
C7	-0.0400	0.1872	0.0324	0.0002	-0.0098	0.0055	-2187	14195	-2790	77.4
C8	0.0733	0.2729	-0.0237	0.0071	0.0009	-0.0026	-6770	495	2143	26.6
C9	0.1825	0.2110	-0.0489	-0.0061	-0.0002	-0.0001	3764	-1167	-716	11.3
N10	0.2811	0.2903	-0.0992	-0.0131	0.0059	0.0038	5596	-281	-579	38.6
C11	0.2035	0.0692	-0.0310	0.0023	-0.0042	-0.0036	1613	9	-25	-1.9
C12	0.0986	0.0023	0.0198	0.0039	0.0029	-0.0009	-770	-826	531	2.9
H13	-0.2990	-0.2397	-0.0999	-0.0089	0.0007	-0.0073	1398	-1097	496	8.4
H14	-0.1173	-0.2410	-0.1302	-0.0007	0.0021	0.0020	-519	-53	-327	0.2
H15	-0.2213	-0.3873	-0.1840	0.0012	-0.0121	0.0032	407	1745	1095	8.6
H16	-0.1169	-0.3099	0.2625	-0.0034	-0.0006	0.0082	-57	-921	274	-1.5
H17	-0.2282	0.0290	0.1098	0.0071	-0.0103	-0.0034	1142	-473	-793	-7.8
H18	-0.1426	0.2557	0.0410	-0.0081	0.0097	-0.0070	2402	-2173	138	20.8
H19	0.0619	0.3825	-0.0479	0.0075	0.0042	-0.0102	-109	-1459	562	6.3
H20	0.3809	0.2526	-0.0793	-0.0043	0.0072	0.0059	-2293	616	-673	-5.2
H21	0.2894	0.3897	-0.0780	-0.0023	0.0070	0.0036	-893	-593	125	0.8
H22	0.3087	0.0213	-0.0500	0.0133	-0.0034	-0.0006	-2174	969	307	16.2
H23	0.1009	-0.1041	0.0471	-0.0055	0.0029	0.0100	278	420	-344	1.9

Sum of the work: 363.2 kJ/mol. Energy above the relaxed shape: 352.8 kJ/mol